## Calculated reaction enthalpies from bond strengths (isolated molecules, 298.15 K, bond dissociation enthalpies in kJ/mol, machine-learned potential, ±1.9 kJ/mol)

Brc1ccnc2c1CSCC2 + ClCl (chlorine) → Cl (hydrogen chloride) + Clc1cnc2c(c1Br)CSCC2
Broken: H-C in Brc1ccnc2c1CSCC2 478.3, Cl-Cl in ClCl (chlorine) 242.0
Formed: H-Cl in Cl (hydrogen chloride) 431.1, C-Cl in Clc1cnc2c(c1Br)CSCC2 400.4
ΔH = 720.3 - 831.5 = -111.2 kJ/mol

Brc1ccnnn1 + Cl (hydrogen chloride) → Clc1cc(Br)nnn1 + [H][H] (hydrogen)
Broken: C-H in Brc1ccnnn1 453.1, Cl-H in Cl (hydrogen chloride) 431.1
Formed: C-Cl in Clc1cc(Br)nnn1 382.3, H-H in [H][H] (hydrogen) 435.4
ΔH = 884.2 - 817.7 = 66.5 kJ/mol

Brc1ccsn1 + Br (hydrogen bromide) → BrBr (bromine) + c1cnsc1
Broken: Br-C in Brc1ccsn1 332.5, Br-H in Br (hydrogen bromide) 364.7
Formed: Br-Br in BrBr (bromine) 192.5, C-H in c1cnsc1 464.3
ΔH = 697.2 - 656.8 = 40.4 kJ/mol